Effects of one substituent, computed (gas phase, 298.15 K, machine-learned potential, ±2 kJ/mol):

**Bond dissociation enthalpy**

substituent: molecule; product; bond dissociation enthalpy (kJ/mol)
tert-butyl: CC(C)(C)C1CCCCC1; CC(C)(C)C1[CH]CCCC1 + [H]; 411
4-fluorophenyl: Fc1ccc(C2CCCCC2)cc1; Fc1ccc(C2[CH]CCCC2)cc1 + [H]; 414
cyclopropyl: C1CCC(C2CC2)CC1; [CH]1CCCCC1C1CC1 + [H]; 415
4-cyanophenyl: N#Cc1ccc(C2CCCCC2)cc1; N#Cc1ccc(C2[CH]CCCC2)cc1 + [H]; 414
4-pyridyl: c1cc(C2CCCCC2)ccn1; [CH]1CCCCC1c1ccncc1 + [H]; 414
H: C1CCCCC1; [CH]1CCCCC1 + [H]; 414
acetyl: CC(=O)C1CCCCC1; CC(=O)C1[CH]CCCC1 + [H]; 414
silyl: [SiH3]C1CCCCC1; [SiH3]C1[CH]CCCC1 + [H]; 409
acetamido: CC(=O)NC1CCCCC1; CC(=O)NC1[CH]CCCC1 + [H]; 416
aminomethyl: NCC1CCCCC1; NCC1[CH]CCCC1 + [H]; 414
2-furyl: c1coc(C2CCCCC2)c1; [CH]1CCCCC1c1ccco1 + [H]; 418
carbamoyl: NC(=O)C1CCCCC1; NC(=O)C1[CH]CCCC1 + [H]; 416
4-chlorophenyl: Clc1ccc(C2CCCCC2)cc1; Clc1ccc(C2[CH]CCCC2)cc1 + [H]; 414
amino: NC1CCCCC1; NC1[CH]CCCC1 + [H]; 418
cyanomethyl: N#CCC1CCCCC1; N#CCC1[CH]CCCC1 + [H]; 416
chloromethyl: ClCC1CCCCC1; ClCC1[CH]CCCC1 + [H]; 416
vinyl: C=CC1CCCCC1; C=CC1[CH]CCCC1 + [H]; 416
phenyl: c1ccc(C2CCCCC2)cc1; [CH]1CCCCC1c1ccccc1 + [H]; 414
methyl: CC1CCCCC1; CC1[CH]CCCC1 + [H]; 415
bromo: BrC1CCCCC1; BrC1[CH]CCCC1 + [H]; 403
phenoxy: c1ccc(OC2CCCCC2)cc1; [CH]1CCCCC1Oc1ccccc1 + [H]; 416
4-methylphenyl: Cc1ccc(C2CCCCC2)cc1; Cc1ccc(C2[CH]CCCC2)cc1 + [H]; 414
allyl: C=CCC1CCCCC1; C=CCC1[CH]CCCC1 + [H]; 408
benzyl: c1ccc(CC2CCCCC2)cc1; [CH]1CCCCC1Cc1ccccc1 + [H]; 415
methylthio: CSC1CCCCC1; CSC1[CH]CCCC1 + [H]; 414
methoxycarbonyl: COC(=O)C1CCCCC1; COC(=O)C1[CH]CCCC1 + [H]; 417
4-methoxyphenyl: COc1ccc(C2CCCCC2)cc1; COc1ccc(C2[CH]CCCC2)cc1 + [H]; 414
2-thienyl: c1csc(C2CCCCC2)c1; [CH]1CCCCC1c1cccs1 + [H]; 415
hydroxymethyl: OCC1CCCCC1; OCC1[CH]CCCC1 + [H]; 415
4-nitrophenyl: O=[N+]([O-])c1ccc(C2CCCCC2)cc1; O=[N+]([O-])c1ccc(C2[CH]CCCC2)cc1 + [H]; 414
difluoromethyl: FC(F)C1CCCCC1; FC(F)C1[CH]CCCC1 + [H]; 418
formyl: O=CC1CCCCC1; O=CC1[CH]CCCC1 + [H]; 416
cyano: N#CC1CCCCC1; N#CC1[CH]CCCC1 + [H]; 420
trifluoromethoxy: FC(F)(F)OC1CCCCC1; FC(F)(F)OC1[CH]CCCC1 + [H]; 421
isopropyl: CC(C)C1CCCCC1; CC(C)C1[CH]CCCC1 + [H]; 412
cyclobutyl: C1CCC(C2CCC2)CC1; [CH]1CCCCC1C1CCC1 + [H]; 415
dimethylamino: CN(C)C1CCCCC1; CN(C)C1[CH]CCCC1 + [H]; 413
carboxymethyl: O=C(O)CC1CCCCC1; O=C(O)CC1[CH]CCCC1 + [H]; 416
hydroxy: OC1CCCCC1; OC1[CH]CCCC1 + [H]; 417
dimethylphosphino: CP(C)C1CCCCC1; CP(C)C1[CH]CCCC1 + [H]; 415

**Loss of hydrogen from the alcohol**

substituent: molecule; product; reaction enthalpy (kJ/mol)
phenoxy: O=CC(O)CC(=O)COc1ccccc1; O=CC(=O)CC(=O)COc1ccccc1 + [H][H]; 85
dimethylphosphino: CP(C)CC(=O)CC(O)C=O; CP(C)CC(=O)CC(=O)C=O + [H][H]; 87
H: CC(=O)CC(O)C=O; CC(=O)CC(=O)C=O + [H][H]; 90
chloromethyl: O=CC(O)CC(=O)CCCl; O=CC(=O)CC(=O)CCCl + [H][H]; 90
acetamido: CC(=O)NCC(=O)CC(O)C=O; CC(=O)NCC(=O)CC(=O)C=O + [H][H]; 87
trimethylsilyl: C[Si](C)(C)CC(=O)CC(O)C=O; C[Si](C)(C)CC(=O)CC(=O)C=O + [H][H]; 92
4-aminophenyl: Nc1ccc(CC(=O)CC(O)C=O)cc1; Nc1ccc(CC(=O)CC(=O)C=O)cc1 + [H][H]; 85

**Reduction of the azide with hydrogen with [H][H]**

substituent: molecule; product; reaction enthalpy (kJ/mol)
tert-butyl: CC(C)(C)CCN=[N+]=[N-]; CC(C)(C)CCN + N#N; -316
chloro: [N-]=[N+]=NCCCl; NCCCl + N#N; -325
bromo: [N-]=[N+]=NCCBr; NCCBr + N#N; -326
phenyl: [N-]=[N+]=NCCc1ccccc1; NCCc1ccccc1 + N#N; -318
difluoromethyl: [N-]=[N+]=NCCC(F)F; NCCC(F)F + N#N; -322
amino: [N-]=[N+]=NCCN; NCCN + N#N; -318
hydroxy: [N-]=[N+]=NCCO; NCCO + N#N; -324
benzyl: [N-]=[N+]=NCCCc1ccccc1; NCCCc1ccccc1 + N#N; -315
4-(trifluoromethyl)phenyl: [N-]=[N+]=NCCc1ccc(C(F)(F)F)cc1; NCCc1ccc(C(F)(F)F)cc1 + N#N; -320
phenoxy: [N-]=[N+]=NCCOc1ccccc1; NCCOc1ccccc1 + N#N; -321
cyano: N#CCCN=[N+]=[N-]; N#CCCN + N#N; -328
H: CCN=[N+]=[N-]; CCN + N#N; -316
hydroxymethyl: [N-]=[N+]=NCCCO; NCCCO + N#N; -326
ethynyl: C#CCCN=[N+]=[N-]; C#CCCN + N#N; -323
propargyl: C#CCCCN=[N+]=[N-]; C#CCCCN + N#N; -317
4-nitrophenyl: [N-]=[N+]=NCCc1ccc([N+](=O)[O-])cc1; NCCc1ccc([N+](=O)[O-])cc1 + N#N; -321
mercapto: [N-]=[N+]=NCCS; NCCS + N#N; -322
dimethylamino: CN(C)CCN=[N+]=[N-]; CN(C)CCN + N#N; -319
dihydroxyboryl: [N-]=[N+]=NCCB(O)O; NCCB(O)O + N#N; -339
2-hydroxyethyl: [N-]=[N+]=NCCCCO; NCCCCO + N#N; -327
ethyl: CCCCN=[N+]=[N-]; CCCCN + N#N; -316
methyl: CCCN=[N+]=[N-]; CCCN + N#N; -316
cyanomethyl: N#CCCCN=[N+]=[N-]; N#CCCCN + N#N; -321
methoxy: COCCN=[N+]=[N-]; COCCN + N#N; -320
silyl: [N-]=[N+]=NCC[SiH3]; NCC[SiH3] + N#N; -319
dimethylphosphino: CP(C)CCN=[N+]=[N-]; CP(C)CCN + N#N; -317
isopropyl: CC(C)CCN=[N+]=[N-]; CC(C)CCN + N#N; -315
isopropenyl: C=C(C)CCN=[N+]=[N-]; C=C(C)CCN + N#N; -318
nitro: [N-]=[N+]=NCC[N+](=O)[O-]; NCC[N+](=O)[O-] + N#N; -327
allyl: C=CCCCN=[N+]=[N-]; C=CCCCN + N#N; -315
4-methylphenyl: Cc1ccc(CCN=[N+]=[N-])cc1; Cc1ccc(CCN)cc1 + N#N; -318
aminomethyl: [N-]=[N+]=NCCCN; NCCCN + N#N; -315
2-oxopropyl: CC(=O)CCCN=[N+]=[N-]; CC(=O)CCCN + N#N; -319
cyclopropyl: [N-]=[N+]=NCCC1CC1; NCCC1CC1 + N#N; -315
fluoro: [N-]=[N+]=NCCF; NCCF + N#N; -324
cyclobutyl: [N-]=[N+]=NCCC1CCC1; NCCC1CCC1 + N#N; -315
methylthio: CSCCN=[N+]=[N-]; CSCCN + N#N; -322
carboxy: [N-]=[N+]=NCCC(=O)O; NCCC(=O)O + N#N; -327
4-methoxyphenyl: COc1ccc(CCN=[N+]=[N-])cc1; COc1ccc(CCN)cc1 + N#N; -317
methoxymethyl: COCCCN=[N+]=[N-]; COCCCN + N#N; -313